# Conformers of CC(=O)C[C@H](Br)C#N, computed (gas phase, atoms numbered as in the SMILES, hydrogens last, ±0.004 eV)

conformer,shape,relative energy (eV)
1,C1-C2-C4-C5 158°; C2-C4-C5-Br6 -72°,0.000
2,C1-C2-C4-C5 -164°; C2-C4-C5-Br6 -170°,0.017
3,C1-C2-C4-C5 -169°; C2-C4-C5-Br6 65°,0.115